## Calculated bond lengths and angles (isolated molecules, atoms numbered as in the SMILES, hydrogens last)

### COC[C@@H]1NC(=O)[C@@H]1C(N)=O

bond,length (Å)
C1-O2,1.413
O2-C3,1.408
C3-C4,1.510
C4-N5,1.474
N5-C6,1.366
C6=O7,1.206
C6-C8,1.534
C8-C9,1.512
C9-N10,1.349
C9=O11,1.219
C8-C4,1.553
C1-H12,1.093
C1-H13,1.093
C1-H14,1.086
C3-H15,1.097
C3-H16,1.093
C4-H17,1.088
N5-H18,1.008
C8-H19,1.089
N10-H20,1.003
N10-H21,1.008

angle,value (degrees)
C1-O2-C3,112.1
O2-C3-C4,107.9
C3-C4-N5,114.5
C3-C4-C8,115.0
N5-C4-C8,86.9
C4-N5-C6,94.7
N5-C6-O7,133.5
N5-C6-C8,91.7
O7-C6-C8,134.8
C6-C8-C9,117.9
C6-C8-C4,85.2
C9-C8-C4,119.1
C8-C9-N10,113.8
C8-C9-O11,121.8

### CC(=O)[C@@H]1CCCN[C@@H]2COC[C@@H]21

bond,length (Å)
C1-C2,1.508
C2=O3,1.214
C2-C4,1.520
C4-C5,1.544
C5-C6,1.526
C6-C7,1.528
C7-N8,1.453
N8-C9,1.444
C9-C10,1.528
C10-O11,1.417
O11-C12,1.418
C12-C13,1.536
C13-C4,1.528
C13-C9,1.566
C1-H14,1.085
C1-H15,1.090
C1-H16,1.091
C4-H17,1.097
C5-H18,1.093
C5-H19,1.091
C6-H20,1.093
C6-H21,1.095
C7-H22,1.094
C7-H23,1.092
N8-H24,1.012
C9-H25,1.092
C10-H26,1.086
C10-H27,1.096
C12-H28,1.088
C12-H29,1.094
C13-H30,1.093

angle,value (degrees)
C1-C2-O3,120.8
C1-C2-C4,116.1
O3-C2-C4,123.1
C2-C4-C5,110.0
C2-C4-C13,116.0
C5-C4-C13,112.5
C4-C5-C6,115.7
C5-C6-C7,115.5
C6-C7-N8,116.1
C7-N8-C9,115.7
N8-C9-C10,110.5
N8-C9-C13,120.9
C10-C9-C13,102.5
C9-C10-O11,105.8

### CC(=O)[C@@H]1CCCN[C@H]2COC[C@@H]21

bond,length (Å)
C1-C2,1.505
C2=O3,1.213
C2-C4,1.523
C4-C5,1.536
C5-C6,1.531
C6-C7,1.535
C7-N8,1.456
N8-C9,1.453
C9-C10,1.538
C10-O11,1.426
O11-C12,1.415
C12-C13,1.525
C13-C4,1.536
C13-C9,1.547
C1-H14,1.091
C1-H15,1.092
C1-H16,1.086
C4-H17,1.093
C5-H18,1.092
C5-H19,1.092
C6-H20,1.094
C6-H21,1.093
C7-H22,1.091
C7-H23,1.094
N8-H24,1.014
C9-H25,1.091
C10-H26,1.094
C10-H27,1.087
C12-H28,1.088
C12-H29,1.098
C13-H30,1.093

angle,value (degrees)
C1-C2-O3,121.8
C1-C2-C4,117.0
O3-C2-C4,121.2
C2-C4-C5,109.9
C2-C4-C13,110.0
C5-C4-C13,112.4
C4-C5-C6,115.8
C5-C6-C7,114.0
C6-C7-N8,118.3
C7-N8-C9,114.2
N8-C9-C10,111.9
N8-C9-C13,114.6
C10-C9-C13,102.7
C9-C10-O11,107.1